## Bond dissociation enthalpies (calculated, gas phase, 298.15 K, ±0.6 kcal/mol)

### CN(C)CC(=O)Nc1cccc(CO)c1

bond	radicals formed	bond dissociation enthalpy (kcal/mol)
C-N	CN(C)CC([NH])=O + OCc1c[c]ccc1	114.8
C-H	CN(C)CC(=O)Nc1[c]c(CO)ccc1 + [H] (hydrogen atom)	113.5
C-H	CN(C)CC(=O)Nc1[c]ccc(CO)c1 + [H] (hydrogen atom)	113.5
C-H	CN(C)CC(=O)Nc1cc[c]c(CO)c1 + [H] (hydrogen atom)	113.3
C-H	CN(C)CC(=O)Nc1c[c]cc(CO)c1 + [H] (hydrogen atom)	112.5
O-H	CN(C)CC(=O)Nc1cccc(C[O])c1 + [H] (hydrogen atom)	104.7
N-H	CN(C)CC(=O)[N]c1cccc(CO)c1 + [H] (hydrogen atom)	101.3
C-C	CN(C)CC(=O)Nc1c[c]ccc1 + [CH2]O	99.2
C-H	[CH2]N(C)CC(=O)Nc1cccc(CO)c1 + [H] (hydrogen atom)	94.3
C-H	CN(C)[CH]C(=O)Nc1cccc(CO)c1 + [H] (hydrogen atom)	89.7
C-N	CN(C)C[C]=O + [NH]c1cccc(CO)c1	85.8
C-H	CN(C)CC(=O)Nc1cccc([CH]O)c1 + [H] (hydrogen atom)	83.3
C-C	[CH2]N(C)C + O=[C]Nc1cccc(CO)c1	82.1
C-O	[CH2]c1cccc(NC(=O)CN(C)C)c1 + [OH] (hydroxyl radical)	81.6
C-N	C[N]C + [CH2]C(=O)Nc1cccc(CO)c1	78.5
C-N	[CH3] (methyl radical) + C[N]CC(=O)Nc1cccc(CO)c1	78.3

### CN(C)CC(=O)Nc1cccc(N(C)C)c1

bond	radicals formed	bond dissociation enthalpy (kcal/mol)
C-N	CN(C)CC([NH])=O + CN(C)c1c[c]ccc1	115.2
C-H	CN(C)CC(=O)Nc1[c]ccc(N(C)C)c1 + [H] (hydrogen atom)	114.4
C-H	CN(C)CC(=O)Nc1c[c]cc(N(C)C)c1 + [H] (hydrogen atom)	112.3
C-H	CN(C)CC(=O)Nc1cc[c]c(N(C)C)c1 + [H] (hydrogen atom)	111.9
C-H	CN(C)CC(=O)Nc1[c]c(N(C)C)ccc1 + [H] (hydrogen atom)	111.5
N-H	CN(C)CC(=O)[N]c1cccc(N(C)C)c1 + [H] (hydrogen atom)	100.8
C-N	CN(C)CC(=O)Nc1c[c]ccc1 + C[N]C	95.1
C-H	[CH2]N(C)CC(=O)Nc1cccc(N(C)C)c1 + [H] (hydrogen atom)	94.8
C-H	[CH2]N(C)c1cccc(NC(=O)CN(C)C)c1 + [H] (hydrogen atom)	90.4
C-H	CN(C)[CH]C(=O)Nc1cccc(N(C)C)c1 + [H] (hydrogen atom)	89.9
C-N	CN(C)C[C]=O + CN(C)c1cccc([NH])c1	86.3
C-C	[CH2]N(C)C + CN(C)c1cccc(N[C]=O)c1	81.7
C-N	C[N]C + [CH2]C(=O)Nc1cccc(N(C)C)c1	78.4
C-N	[CH3] (methyl radical) + C[N]CC(=O)Nc1cccc(N(C)C)c1	78.3
C-N	C[N]c1cccc(NC(=O)CN(C)C)c1 + [CH3] (methyl radical)	70.1

### CN(C)CC(=O)Nc1cccc(O)c1

bond	radicals formed	bond dissociation enthalpy (kcal/mol)
C-N	CN(C)CC([NH])=O + Oc1c[c]ccc1	115.6
C-H	CN(C)CC(=O)Nc1cc[c]c(O)c1 + [H] (hydrogen atom)	114.8
C-H	CN(C)CC(=O)Nc1[c]ccc(O)c1 + [H] (hydrogen atom)	114.3
C-H	CN(C)CC(=O)Nc1[c]c(O)ccc1 + [H] (hydrogen atom)	113.8
C-H	CN(C)CC(=O)Nc1c[c]cc(O)c1 + [H] (hydrogen atom)	112.8
C-O	CN(C)CC(=O)Nc1c[c]ccc1 + [OH] (hydroxyl radical)	112.2
N-H	CN(C)CC(=O)[N]c1cccc(O)c1 + [H] (hydrogen atom)	102.4
C-H	[CH2]N(C)CC(=O)Nc1cccc(O)c1 + [H] (hydrogen atom)	94.8
O-H	CN(C)CC(=O)Nc1cccc([O])c1 + [H] (hydrogen atom)	88.2
C-H	CN(C)[CH]C(=O)Nc1cccc(O)c1 + [H] (hydrogen atom)	87.9
C-N	CN(C)C[C]=O + [NH]c1cccc(O)c1	86.3
C-C	[CH2]N(C)C + O=[C]Nc1cccc(O)c1	82.4
C-N	C[N]C + [CH2]C(=O)Nc1cccc(O)c1	78.6
C-N	[CH3] (methyl radical) + C[N]CC(=O)Nc1cccc(O)c1	78.3

### CN(C)CC(=O)Nc1cccc(S(C)(=O)=O)c1

bond	radicals formed	bond dissociation enthalpy (kcal/mol)
C-N	CN(C)CC([NH])=O + CS(=O)(=O)c1c[c]ccc1	115.8
C-H	CN(C)CC(=O)Nc1[c]c(S(C)(=O)=O)ccc1 + [H] (hydrogen atom)	115.1
C-H	CN(C)CC(=O)Nc1cc[c]c(S(C)(=O)=O)c1 + [H] (hydrogen atom)	115.0
C-H	CN(C)CC(=O)Nc1[c]ccc(S(C)(=O)=O)c1 + [H] (hydrogen atom)	113.7
C-H	CN(C)CC(=O)Nc1c[c]cc(S(C)(=O)=O)c1 + [H] (hydrogen atom)	113.0
C-H	[CH2]S(=O)(=O)c1cccc(NC(=O)CN(C)C)c1 + [H] (hydrogen atom)	104.4
N-H	CN(C)CC(=O)[N]c1cccc(S(C)(=O)=O)c1 + [H] (hydrogen atom)	103.2
C-H	[CH2]N(C)CC(=O)Nc1cccc(S(C)(=O)=O)c1 + [H] (hydrogen atom)	94.5
C-H	CN(C)[CH]C(=O)Nc1cccc(S(C)(=O)=O)c1 + [H] (hydrogen atom)	89.7
C-N	CN(C)C[C]=O + CS(=O)(=O)c1cccc([NH])c1	87.4
C-S	CN(C)CC(=O)Nc1c[c]ccc1 + C[S](=O)=O	83.4
C-C	[CH2]N(C)C + CS(=O)(=O)c1cccc(N[C]=O)c1	83.2
C-N	C[N]C + [CH2]C(=O)Nc1cccc(S(C)(=O)=O)c1	79.6
C-N	[CH3] (methyl radical) + C[N]CC(=O)Nc1cccc(S(C)(=O)=O)c1	78.4
C-S	CN(C)CC(=O)Nc1cccc([S](=O)=O)c1 + [CH3] (methyl radical)	71.8

### CN(C)CC(=O)Nc1cccc([N+](=O)[O-])c1

bond	radicals formed	bond dissociation enthalpy (kcal/mol)
C-H	CN(C)CC(=O)Nc1cc[c]c([N+](=O)[O-])c1 + [H] (hydrogen atom)	116.2
C-H	CN(C)CC(=O)Nc1[c]c([N+](=O)[O-])ccc1 + [H] (hydrogen atom)	116.1
C-N	CN(C)CC([NH])=O + O=[N+]([O-])c1c[c]ccc1	115.8
C-H	CN(C)CC(=O)Nc1[c]ccc([N+](=O)[O-])c1 + [H] (hydrogen atom)	114.0
C-H	CN(C)CC(=O)Nc1c[c]cc([N+](=O)[O-])c1 + [H] (hydrogen atom)	113.3
N-H	CN(C)CC(=O)[N]c1cccc([N+](=O)[O-])c1 + [H] (hydrogen atom)	103.3
C-H	[CH2]N(C)CC(=O)Nc1cccc([N+](=O)[O-])c1 + [H] (hydrogen atom)	94.3
C-H	CN(C)[CH]C(=O)Nc1cccc([N+](=O)[O-])c1 + [H] (hydrogen atom)	89.5
C-N	CN(C)C[C]=O + [NH]c1cccc([N+](=O)[O-])c1	87.6
C-C	[CH2]N(C)C + O=[C]Nc1cccc([N+](=O)[O-])c1	83.4
C-N	C[N]C + [CH2]C(=O)Nc1cccc([N+](=O)[O-])c1	79.0
C-N	[CH3] (methyl radical) + C[N]CC(=O)Nc1cccc([N+](=O)[O-])c1	78.4
C-N	CN(C)CC(=O)Nc1c[c]ccc1 + O=[N+][O-]	73.8

### CN(C)c1cccc(NC(=O)CBr)c1

bond	radicals formed	bond dissociation enthalpy (kcal/mol)
C-H	CN(C)c1cc[c]c(NC(=O)CBr)c1 + [H] (hydrogen atom)	114.5
C-N	CN(C)c1c[c]ccc1 + [NH]C(=O)CBr	113.0
C-H	CN(C)c1c[c]cc(NC(=O)CBr)c1 + [H] (hydrogen atom)	112.5
C-H	CN(C)c1[c]ccc(NC(=O)CBr)c1 + [H] (hydrogen atom)	112.0
C-H	CN(C)c1[c]c(NC(=O)CBr)ccc1 + [H] (hydrogen atom)	111.5
N-H	CN(C)c1cccc([N]C(=O)CBr)c1 + [H] (hydrogen atom)	97.2
C-N	C[N]C + O=C(CBr)Nc1c[c]ccc1	95.5
C-H	CN(C)c1cccc(NC(=O)[CH]Br)c1 + [H] (hydrogen atom)	93.9
C-H	[CH2]N(C)c1cccc(NC(=O)CBr)c1 + [H] (hydrogen atom)	90.1
C-C	CN(C)c1cccc(N[C]=O)c1 + [CH2]Br	86.0
C-N	CN(C)c1cccc([NH])c1 + O=[C]CBr	85.2
C-N	[CH3] (methyl radical) + C[N]c1cccc(NC(=O)CBr)c1	70.5
C-Br	[CH2]C(=O)Nc1cccc(N(C)C)c1 + [Br] (bromine atom)	65.9

### CN(C)c1cccc(NC(=O)CC#N)c1

bond	radicals formed	bond dissociation enthalpy (kcal/mol)
C-C	[CH2]C(=O)Nc1cccc(N(C)C)c1 + [C]#N	115.8
C-H	CN(C)c1cc[c]c(NC(=O)CC#N)c1 + [H] (hydrogen atom)	114.7
C-N	CN(C)c1c[c]ccc1 + N#CCC([NH])=O	114.0
C-H	CN(C)c1c[c]cc(NC(=O)CC#N)c1 + [H] (hydrogen atom)	112.6
C-H	CN(C)c1[c]ccc(NC(=O)CC#N)c1 + [H] (hydrogen atom)	112.1
C-H	CN(C)c1[c]c(NC(=O)CC#N)ccc1 + [H] (hydrogen atom)	111.5
N-H	CN(C)c1cccc([N]C(=O)CC#N)c1 + [H] (hydrogen atom)	97.3
C-N	C[N]C + N#CCC(=O)Nc1c[c]ccc1	95.6
C-H	CN(C)c1cccc(NC(=O)[CH]C#N)c1 + [H] (hydrogen atom)	90.9
C-H	[CH2]N(C)c1cccc(NC(=O)CC#N)c1 + [H] (hydrogen atom)	90.5
C-N	CN(C)c1cccc([NH])c1 + N#CC[C]=O	88.2
C-C	CN(C)c1cccc(N[C]=O)c1 + [CH2]C#N	79.5
C-N	[CH3] (methyl radical) + C[N]c1cccc(NC(=O)CC#N)c1	70.7

### CN(C)c1cccc(NC(=O)CC(=O)O)c1

bond	radicals formed	bond dissociation enthalpy (kcal/mol)
C-H	CN(C)c1cc[c]c(NC(=O)CC(=O)O)c1 + [H] (hydrogen atom)	114.6
C-N	CN(C)c1c[c]ccc1 + [NH]C(=O)CC(=O)O	113.3
C-H	CN(C)c1c[c]cc(NC(=O)CC(=O)O)c1 + [H] (hydrogen atom)	112.4
C-H	CN(C)c1[c]ccc(NC(=O)CC(=O)O)c1 + [H] (hydrogen atom)	111.9
O-H	CN(C)c1cccc(NC(=O)CC([O])=O)c1 + [H] (hydrogen atom)	111.7
C-H	CN(C)c1[c]c(NC(=O)CC(=O)O)ccc1 + [H] (hydrogen atom)	111.3
C-O	CN(C)c1cccc(NC(=O)C[C]=O)c1 + [OH] (hydroxyl radical)	110.3
N-H	CN(C)c1cccc([N]C(=O)CC(=O)O)c1 + [H] (hydrogen atom)	97.0
C-N	C[N]C + O=C(O)CC(=O)Nc1c[c]ccc1	95.1
C-H	CN(C)c1cccc(NC(=O)[CH]C(=O)O)c1 + [H] (hydrogen atom)	92.0
C-H	[CH2]N(C)c1cccc(NC(=O)CC(=O)O)c1 + [H] (hydrogen atom)	90.0
C-C	[CH2]C(=O)Nc1cccc(N(C)C)c1 + O=[C]O	89.1
C-N	CN(C)c1cccc([NH])c1 + O=[C]CC(=O)O	87.7
C-C	CN(C)c1cccc(N[C]=O)c1 + [CH2]C(=O)O	83.7
C-N	[CH3] (methyl radical) + C[N]c1cccc(NC(=O)CC(=O)O)c1	70.1